Enthalpies of isomers, calculated (isolated molecules, 298.15 K)

C10H12N4O3S (±0.03 eV):

| isomer | ΔH relative to the lowest isomer listed (eV) |
| --- | --- |
| COc1ccccc1[C@H](N)Oc1nsc(NO)n1 | 0.000 |
| CCO[C@H](CO)c1cccnc1Sc1nnon1 | 1.496 |

C11H18O3 (±0.01 eV):

| isomer | ΔH relative to the lowest isomer listed (eV) |
| --- | --- |
| CC(=O)C[C@@H]1CC[C@H](CC(=O)O)CC1 | 0.080 |
| CC(=O)C[C@@H]1CC[C@@H](CC(=O)O)CC1 | 0.000 |

C6H15NO2Si (±0.009 eV):

| isomer | ΔH relative to the lowest isomer listed (eV) |
| --- | --- |
| COC/C(=N/O)[Si](C)(C)C | 0.050 |
| COC/C(=N\O)[Si](C)(C)C | 0.000 |

C10H9Cl2NO2 (±0.011 eV):

| isomer | ΔH relative to the lowest isomer listed (eV) |
| --- | --- |
| O=C(CCCl)O/N=C/c1ccc(Cl)cc1 | 0.000 |
| O=C(CCCl)O/N=C\c1ccc(Cl)cc1 | 0.089 |

C14H21FN2OSi (±0.013 eV):

| isomer | ΔH relative to the lowest isomer listed (eV) |
| --- | --- |
| C[Si](C)(C)[C@H]1OCC[C@@H](/N=N/c2ccccc2)[C@H]1F | 0.040 |
| C[Si](C)(C)[C@H]1OCC[C@@H](/N=N/c2ccccc2)[C@@H]1F | 0.000 |
| C[Si](C)(C)[C@H]1OCC[C@H](/N=N/c2ccccc2)[C@@H]1F | 0.059 |

C11H14O2 (±0.01 eV):

| isomer | ΔH relative to the lowest isomer listed (eV) |
| --- | --- |
| C=C(CC)CO/C=C/c1ccco1 | 0.021 |
| C=C(CC)CO/C=C\c1ccco1 | 0.000 |